Calculated enthalpies of homolysis of CC(=O)Oc1cccnc1S(C)(=O)=O (gas phase, 298.15 K, ±0.03 eV)

bond: radicals formed; enthalpy of homolysis (eV)
- C-H: CC(=O)Oc1[c]ccnc1S(C)(=O)=O + hydrogen atom ([H]); 4.975
- C-H: CC(=O)Oc1c[c]cnc1S(C)(=O)=O + hydrogen atom ([H]); 4.937
- C-H: CC(=O)Oc1cc[c]nc1S(C)(=O)=O + hydrogen atom ([H]); 4.732
- C-H: [CH2]S(=O)(=O)c1ncccc1OC(C)=O + hydrogen atom ([H]); 4.570
- C-O: CC([O])=O + CS(=O)(=O)c1[c]cccn1; 4.401
- C-H: [CH2]C(=O)Oc1cccnc1S(C)(=O)=O + hydrogen atom ([H]); 4.309
- C-C: methyl radical ([CH3]) + CS(=O)(=O)c1ncccc1O[C]=O; 4.246
- C-O: acetyl radical (C[C]=O) + CS(=O)(=O)c1ncccc1[O]; 3.547
- C-S: CC(=O)Oc1[c]nccc1 + C[S](=O)=O; 3.320
- C-S: CC(=O)Oc1cccnc1[S](=O)=O + methyl radical ([CH3]); 3.213